**Geometry, computed (gas phase, Å, at the energy minimum)**

**COC(=O)N1CCCC[C@H]1/N=C\c1[nH]c(C(C)C)cc1C(N)=O, C16H24N4O3**

47
COC(=O)N1CCCC[C@H]1/N=C\c1[nH]c(C(C)C)cc1C(N)=O
C -0.769 1.152 -4.333
O 0.514 0.947 -3.736
C 0.473 0.393 -2.514
O -0.590 0.107 -1.971
N 1.696 0.168 -1.993
C 2.917 0.737 -2.570
C 4.070 -0.245 -2.437
C 4.256 -0.662 -0.985
C 2.959 -1.253 -0.452
C 1.778 -0.297 -0.610
N 1.999 0.851 0.257
C 1.225 1.096 1.246
C -0.031 0.461 1.658
N -0.974 -0.033 0.801
C -2.071 -0.468 1.489
C -3.253 -1.039 0.769
C -4.307 -1.531 1.751
C -3.847 -0.018 -0.203
C -1.830 -0.259 2.830
C -0.544 0.338 2.944
C 0.158 0.768 4.163
N -0.604 0.792 5.300
O 1.342 1.066 4.182
H -1.283 0.203 -4.464
H -1.377 1.807 -3.716
H -0.565 1.612 -5.293
H 2.723 0.971 -3.610
H 3.154 1.662 -2.040
H 3.863 -1.125 -3.051
H 4.973 0.224 -2.827
H 5.060 -1.393 -0.897
H 4.532 0.206 -0.384
H 2.719 -2.170 -0.997
H 3.045 -1.504 0.605
H 0.864 -0.846 -0.403
H 1.539 1.896 1.907
H -0.902 0.007 -0.216
H -2.904 -1.896 0.183
H -4.689 -0.702 2.349
H -5.146 -1.970 1.213
H -3.903 -2.283 2.427
H -4.203 0.856 0.344
H -3.112 0.312 -0.936
H -4.689 -0.453 -0.741
H -2.488 -0.543 3.633
H -1.603 0.836 5.225
H -0.178 1.222 6.101

Rotational constants (GHz): 0.327, 0.182, 0.128

**COC(=O)N1CCCC[C@H]2C[C@H]3OCCC[C@]231, C13H21NO3**

38
COC(=O)N1CCCC[C@H]2C[C@H]3OCCC[C@]231
C -0.486 -3.832 -0.890
O -0.728 -2.666 -0.103
C -0.209 -1.532 -0.649
O 0.391 -1.548 -1.698
N -0.476 -0.451 0.142
C -0.926 -0.693 1.520
C 0.190 -1.065 2.485
C 1.297 -0.020 2.600
C 2.106 0.135 1.310
C 1.511 1.093 0.293
C 1.929 0.855 -1.203
C 0.505 1.283 -1.536
O -0.311 0.970 -2.623
C -1.480 1.774 -2.455
C -2.121 1.664 -1.063
C -1.144 1.902 0.105
C 0.005 0.915 -0.131
H -0.938 -3.733 -1.873
H 0.582 -3.999 -1.008
H -0.941 -4.649 -0.340
H -1.682 -1.472 1.503
H -1.407 0.213 1.876
H -0.266 -1.227 3.465
H 0.627 -2.019 2.177
H 0.872 0.945 2.893
H 1.967 -0.320 3.408
H 2.221 -0.850 0.850
H 3.115 0.482 1.542
H 1.691 2.127 0.596
H 2.125 -0.194 -1.385
H 2.726 1.475 -1.607
H 0.555 2.382 -1.484
H -1.215 2.822 -2.648
H -2.185 1.451 -3.217
H -2.941 2.383 -1.020
H -2.554 0.669 -0.952
H -0.740 2.915 0.065
H -1.667 1.813 1.054

Rotational constants (GHz): 0.615, 0.491, 0.391

**COC(=O)N1CCCC[C@H]2C[C@@H]3OCCC[C@@]231, C13H21NO3**

38
COC(=O)N1CCCC[C@H]2C[C@@H]3OCCC[C@@]231
C 3.152 2.063 0.774
O 1.946 1.392 0.408
C 1.168 1.049 1.446
O 1.488 1.227 2.604
N -0.020 0.513 1.032
C -0.780 -0.217 2.059
C -0.737 -1.763 2.036
C -1.319 -2.511 0.815
C -0.383 -2.625 -0.412
C 0.483 -1.393 -0.405
C 1.430 -0.835 -1.528
C 0.432 0.310 -1.642
O 0.616 1.636 -2.019
C -0.709 2.145 -2.204
C -1.672 1.822 -1.051
C -1.741 0.334 -0.644
C -0.282 -0.026 -0.313
H 2.930 2.965 1.338
H 3.637 2.309 -0.164
H 3.782 1.415 1.378
H -0.389 0.120 3.014
H -1.823 0.096 2.009
H 0.275 -2.112 2.250
H -1.336 -2.053 2.903
H -1.606 -3.512 1.138
H -2.244 -2.014 0.517
H -0.975 -2.712 -1.325
H 0.232 -3.524 -0.341
H 1.090 -1.453 0.493
H 2.399 -0.577 -1.113
H 1.554 -1.417 -2.439
H -0.296 -0.113 -2.353
H -1.109 1.730 -3.138
H -0.614 3.222 -2.318
H -2.661 2.178 -1.345
H -1.369 2.393 -0.172
H -2.106 -0.282 -1.468
H -2.443 0.219 0.178

Rotational constants (GHz): 0.590, 0.516, 0.393

**COC(=O)N1CCCCS[C@H]1CCO, C9H17NO3S**

31
COC(=O)N1CCCCS[C@H]1CCO
C -1.652 1.645 2.700
O -0.643 1.336 1.733
C -0.897 0.227 1.013
O -1.916 -0.431 1.155
N 0.100 -0.054 0.142
C 1.308 0.765 0.069
C 1.099 2.043 -0.739
C 0.975 1.847 -2.246
C -0.039 0.796 -2.687
S 0.528 -0.902 -2.411
C -0.078 -1.211 -0.728
C 0.624 -2.460 -0.208
C 0.089 -2.908 1.146
O -1.287 -3.215 1.111
H -2.612 1.793 2.214
H -1.740 0.841 3.426
H -1.318 2.558 3.178
H 1.613 1.015 1.082
H 2.088 0.149 -0.378
H 0.208 2.540 -0.351
H 1.940 2.712 -0.542
H 0.697 2.804 -2.695
H 1.946 1.573 -2.663
H -1.007 0.928 -2.202
H -0.202 0.866 -3.762
H -1.148 -1.392 -0.779
H 0.478 -3.263 -0.933
H 1.698 -2.269 -0.135
H 0.610 -3.815 1.450
H 0.298 -2.143 1.901
H -1.762 -2.375 1.142

Rotational constants (GHz): 0.710, 0.583, 0.374

**COC(=O)N1CCCc2nnc(OC)nc21, C9H12N4O3**

28
COC(=O)N1CCCc2nnc(OC)nc21
C 2.843 1.172 -2.351
O 1.677 0.860 -1.580
C 0.972 -0.158 -2.055
O 1.192 -0.722 -3.099
N -0.124 -0.477 -1.252
C -1.189 -1.262 -1.885
C -2.541 -0.688 -1.505
C -2.737 -0.794 -0.001
C -1.507 -0.345 0.735
N -1.633 -0.086 2.019
N -0.568 0.286 2.742
C 0.589 0.354 2.105
O 1.682 0.689 2.789
C 1.505 0.938 4.185
N 0.822 0.117 0.810
C -0.236 -0.212 0.106
H 2.565 1.454 -3.362
H 3.510 0.315 -2.385
H 3.311 2.000 -1.832
H -1.012 -1.226 -2.954
H -1.113 -2.305 -1.568
H -2.585 0.354 -1.827
H -3.326 -1.230 -2.031
H -3.585 -0.208 0.346
H -2.937 -1.834 0.269
H 1.127 0.052 4.687
H 2.492 1.196 4.551
H 0.808 1.757 4.343

Rotational constants (GHz): 0.730, 0.451, 0.289

**COC(=O)N1CCOC1, C5H9NO3**

18
COC(=O)N1CCOC1
C 1.751 -2.548 -0.326
O 0.924 -1.503 0.193
C 0.793 -0.452 -0.644
O 1.301 -0.386 -1.741
N 0.040 0.522 -0.080
C -0.812 0.337 1.088
C -1.684 1.584 0.989
O -1.778 1.826 -0.407
C -0.479 1.610 -0.901
H 1.765 -3.312 0.443
H 2.754 -2.178 -0.518
H 1.334 -2.940 -1.249
H -1.402 -0.575 0.999
H -0.233 0.298 2.008
H -1.204 2.433 1.486
H -2.686 1.449 1.382
H -0.520 1.327 -1.948
H 0.134 2.508 -0.775

Rotational constants (GHz): 4.054, 1.067, 0.880